## Reaction thermochemistry (computed, isolated molecules, 298.15 K, machine-learned potential, ±1 kcal/mol)

| reaction | type | reaction enthalpy (kcal/mol) | Gibbs energy of reaction (kcal/mol) | log10 K |
| --- | --- | --- | --- | --- |
| CC1CCCCCCC1NC(=O)Nc1conn1 + O -> CC1CCCCCCC1N + O=C(O)Nc1conn1 | hydrolysis of the C(=O)-N bond | 4.1 | 2.1 | -1.5 |
| CC1CCCCCCC1NC(=O)Nc1conn1 + ClCl -> CC1CCCCCC(Cl)C1NC(=O)Nc1conn1 + Cl | chlorination of a saturated carbon | -33.9 | -32.9 | 24.1 |
| CC1CCCCCCC1NC(=O)Nc1conn1 + O[N+](=O)[O-] -> CC1CCCCCCC1NC(=O)Nc1nnoc1[N+](=O)[O-] + O | nitration of the aromatic ring with nitric acid | -19.7 | -17.6 | 12.9 |
| CC1CCCCCCC1NC(=O)Nc1conn1 + ClCl -> CC1CCCCCCC1NC(=O)Nc1nnoc1Cl + Cl | chlorination of the aromatic ring | -22.7 | -22.1 | 16.2 |
| CC1CCCCCCC1NC(=O)Nc1conn1 + O -> CC1CCCCCCC1NC(=O)O + Nc1conn1 | hydrolysis of the C(=O)-N bond | 1.9 | -0.4 | 0.3 |
| CC1CCCCCCC1NC(=O)Nc1conn1 + ClCl -> CC1CCCC(Cl)CCC1NC(=O)Nc1conn1 + Cl | chlorination of a saturated carbon | -33.3 | -33.1 | 24.2 |